Relaxed molecules: calculated positions (Å); atoms in no particular order

atom  x (Å)  y (Å)  z (Å)
C1    -1.27  0.50   -0.36
H2    0.89   -2.30  -2.02
C3    -1.04  -1.49  -1.56
H4    -0.66  1.13   2.82
C5    1.04   1.80   1.75
H6    -1.96  0.75   -1.16
C7    -0.19  0.93   1.86
H8    0.01   -3.19  -0.78
H9    -1.72  2.15   0.79
H10   0.10   -0.12  1.80
H11   2.61   0.52   1.11
C12   -0.09  -2.65  -1.72
H13   1.58   1.09   -0.20
O14   -0.53  -0.63  -0.56
C15   2.07   1.39   0.73
C16   -1.14  1.25   0.73
O17   1.18   2.78   2.45
H18   -1.14  -0.94  -2.50
H19   2.77   2.20   0.56
H20   -0.46  -3.34  -2.48
H21   -2.04  -1.84  -1.26

Bonds of each atom but hydrogen, with their lengths:
C1: H6 1.09, O14 1.37, C16 1.33
C3: C12 1.51, O14 1.41, H18 1.09, H21 1.10
C5: C7 1.51, C15 1.51, O17 1.21
C7: H4 1.09, C5 1.51, H10 1.09, C16 1.51
C12: H2 1.08, C3 1.51, H8 1.09, H20 1.09
O14: C1 1.37, C3 1.41
C15: C5 1.51, H11 1.09, H13 1.09, H19 1.08
C16: C1 1.33, C7 1.51, H9 1.07
O17: C5 1.21

Double bonds: C1=C16, C5=O17

SMILES: CCO/C=C\CC(C)=O

Atoms in the order of the SMILES: C12, C3, O14, C1, C16, C7, C5, C15, O17


atom  x (Å)  y (Å)  z (Å)
H1    1.18   1.97   -0.77
N2    1.68   0.19   2.93
H3    -1.48  1.76   0.76
C4    -1.77  0.91   0.14
C5    0.67   -0.66  1.07
H6    -2.35  1.28   -0.70
N7    1.07   0.50   1.91
H8    0.04   -1.34  1.64
C9    -0.73  -1.50  -1.47
N10   2.26   0.02   3.90
C11   0.87   1.13   -1.39
Si12  -0.26  -0.01  -0.45
H13   -1.36  -2.18  -0.91
H14   0.38   1.53   -2.28
H15   1.57   -1.21  0.76
H16   -1.28  -1.19  -2.36
H17   1.78   0.61   -1.72
H18   0.15   -2.05  -1.80
H19   -2.42  0.26   0.74

Bonds of each atom but hydrogen, with their lengths:
N2: N7 1.23, N10 1.14
C4: H3 1.09, H6 1.09, Si12 1.86, H19 1.10
C5: N7 1.49, H8 1.09, Si12 1.90, H15 1.10
N7: N2 1.23, C5 1.49
C9: Si12 1.87, H13 1.08, H16 1.09, H18 1.09
N10: N2 1.14
C11: H1 1.09, Si12 1.86, H14 1.09, H17 1.10
Si12: C4 1.86, C5 1.90, C9 1.87, C11 1.86

Double bonds: N2=N7, N2=N10

SMILES: C[Si](C)(C)CN=[N+]=[N-]

Atoms in the order of the SMILES: C9, Si12, C4, C11, C5, N7, N2, N10


atom  x (Å)  y (Å)  z (Å)
C1    1.51   -0.90  1.15
H2    1.36   -1.37  3.29
H3    1.26   -1.96  1.00
H4    -0.32  0.96   -2.16
H5    -0.93  2.41   -0.47
H6    -2.47  3.09   0.11
H7    -0.56  -1.89  -3.26
O8    -2.82  1.16   2.26
H9    1.90   -0.54  -2.02
H10   -0.77  0.20   3.45
H11   0.37   -0.57  -4.00
C12   -0.69  -0.06  -2.07
H13   2.55   -0.77  0.84
H14   1.02   0.86   -0.03
S15   -2.14  0.92   0.97
C16   1.08   -1.26  -1.96
C17   -0.15  0.01   2.58
H18   -0.56  -1.66  -0.60
C19   -0.53  0.28   1.33
H20   -1.78  -0.05  -2.06
C21   0.53   -0.06  0.30
H22   1.50   -2.26  -1.87
C23   -1.58  2.53   0.39
H24   1.94   0.25   2.96
C25   0.04   -0.81  -0.92
H26   -1.06  3.02   1.21
C27   0.03   -1.00  -3.06
C28   1.25   -0.53  2.62

Bonds of each atom but hydrogen, with their lengths:
C1: H3 1.10, H13 1.09, C21 1.55, C28 1.54
O8: S15 1.48
C12: H4 1.09, H20 1.09, C25 1.55, C27 1.54
S15: O8 1.48, C19 1.77, C23 1.80
C16: H9 1.09, H22 1.09, C25 1.54, C27 1.54
C17: H10 1.09, C19 1.33, C28 1.50
C19: S15 1.77, C17 1.33, C21 1.52
C21: C1 1.55, H14 1.09, C19 1.52, C25 1.51
C23: H5 1.08, H6 1.09, S15 1.80, H26 1.09
C25: C12 1.55, C16 1.54, H18 1.09, C21 1.51
C27: H7 1.09, H11 1.09, C12 1.54, C16 1.54
C28: C1 1.54, H2 1.08, C17 1.50, H24 1.10

Double bonds: O8=S15, C17=C19

SMILES: C[S@](=O)C1=CCC[C@H]1C1CCC1

Atoms in the order of the SMILES: C23, S15, O8, C19, C17, C28, C1, C21, C25, C12, C27, C16


atom  x (Å)  y (Å)  z (Å)
H1    1.66   -1.82  0.27
N2    -0.52  -1.28  1.48
H3    -0.65  0.27   0.14
H4    0.36   0.01   -3.42
C5    -1.75  -0.89  2.06
O6    -2.38  0.32   1.66
H7    -2.53  0.25   3.79
H8    0.84   1.52   -3.76
C9    -0.08  -0.58  0.50
H10   -0.92  0.83   3.12
H11   -2.43  -1.72  2.20
C12   1.23   0.96   -1.83
H13   0.31   1.32   -1.36
C14   1.18   -0.93  -0.14
C15   1.75   -0.27  -1.15
H16   2.68   -0.65  -1.55
C17   -1.82  0.24   2.98
H18   1.98   1.75   -1.72
N19   1.10   0.68   -3.26

Bonds of each atom but hydrogen, with their lengths:
N2: C5 1.41, C9 1.28
C5: N2 1.41, O6 1.42, H11 1.08, C17 1.46
O6: C5 1.42, C17 1.44
C9: N2 1.28, H3 1.08, C14 1.46
C12: H13 1.09, C15 1.50, H18 1.09, N19 1.46
C14: H1 1.09, C9 1.46, C15 1.33
C15: C12 1.50, C14 1.33, H16 1.08
C17: C5 1.46, O6 1.44, H7 1.08, H10 1.09
N19: H4 1.01, H8 1.01, C12 1.46

Double bonds: N2=C9, C14=C15

SMILES: NC/C=C\C=N\[C@H]1CO1

Atoms in the order of the SMILES: N19, C12, C15, C14, C9, N2, C5, C17, O6